Bonds broken and formed (computed, isolated molecules, 298.15 K, bond dissociation enthalpies in kJ/mol, from a machine-learned potential, ±1.8 kJ/mol)

CN=CC(=O)O + [H][H] (hydrogen) → C (methane) + N=CC(=O)O: ΔH -64 kJ/mol
  broken: C-N in CN=CC(=O)O 330, H-H in [H][H] (hydrogen) 435
  formed: C-H in C (methane) 438, N-H in N=CC(=O)O 391